A distorted molecule: computed positions (Å) and forces (kJ/mol/Å, ±0.9); atoms in the order of the SMILES, hydrogens last

C=C[C@H](C#N)O/C=C\CC#N

Energy above the relaxed shape: 880.8 kJ/mol

atom	x (Å)	y (Å)	z (Å)	Fx (kJ/mol/Å)	Fy (kJ/mol/Å)	Fz (kJ/mol/Å)
C1	1.648	2.187	1.921	-565.6	233.0	-411.6
C2	0.470	1.550	1.568	-147.5	899.7	-272.3
C3	-0.068	0.249	1.797	-1291.6	770.5	-1093.3
C4	0.907	-0.210	2.214	2223.9	-1934.9	1290.3
N5	1.699	-1.105	2.766	-497.0	695.2	-404.9
O6	-0.637	-0.292	0.504	29.2	47.6	81.0
C7	0.209	-0.308	-0.536	291.8	-57.6	-276.4
C8	-0.129	-0.933	-1.726	812.6	360.6	116.1
C9	-1.373	-1.357	-1.998	-480.2	-721.7	227.1
C10	-2.047	-0.938	-3.160	442.5	-499.7	1293.4
N11	-2.332	-0.538	-4.091	-491.1	598.1	-1434.2
H12	1.951	3.175	1.492	-80.7	-90.4	72.4
H13	2.335	1.626	2.266	489.7	-346.0	288.9
H14	-0.410	2.329	0.968	257.5	-223.3	165.2
H15	-0.913	0.328	2.264	-442.1	9.8	333.4
H16	1.327	0.146	-0.490	-274.3	-112.7	49.3
H17	0.794	-1.060	-2.486	-237.3	54.5	161.0
H18	-1.968	-1.334	-0.992	40.4	15.0	-208.4
H19	-1.219	-2.647	-2.147	-80.4	302.2	23.3